# Conformers, computed (gas phase, atoms numbered as in the SMILES, hydrogens last, machine-learned potential, ±0.4 kJ/mol)

## C=Cc1nsnc1O[C@]12CCCCC[C@H]1CNC[C@H]2Br

| conformer | shape | energy above the lowest (kJ/mol) |
| --- | --- | --- |
| 1 | C1-C2-C3-N4 179°; N6-C7-O8-C9 -9°; C7-O8-C9-C10 -53°; O8 on C9 axial; C10 on C9 equatorial; C14 on C15 axial; Br20 on C19 axial | 0.0 |
| 2 | C1-C2-C3-N4 -175°; N6-C7-O8-C9 -4°; C7-O8-C9-C10 68°; O8 on C9 axial; C10 on C9 equatorial; C14 on C15 axial; Br20 on C19 axial | 0.1 |
| 3 | C1-C2-C3-N4 -3°; N6-C7-O8-C9 -7°; C7-O8-C9-C10 -54°; O8 on C9 axial; C10 on C9 equatorial; C14 on C15 axial; Br20 on C19 axial | 1.0 |
| 4 | C1-C2-C3-N4 178°; N6-C7-O8-C9 -8°; C7-O8-C9-C10 -56° | 5.1 |
| 5 | C1-C2-C3-N4 180°; N6-C7-O8-C9 -13°; C7-O8-C9-C10 -52° | 6.8 |

## C=Cc1nsnc1O[C@]12CCCCC[C@H]1CNC[C@@H]2Br

| conformer | shape | energy above the lowest (kJ/mol) |
| --- | --- | --- |
| 1 | C1-C2-C3-N4 -174°; N6-C7-O8-C9 2°; C7-O8-C9-C10 -62°; O8 on C9 equatorial; C10 on C9 axial; C14 on C15 equatorial; Br20 on C19 axial | 0.0 |
| 2 | C1-C2-C3-N4 5°; N6-C7-O8-C9 1°; C7-O8-C9-C10 -62°; O8 on C9 equatorial; C10 on C9 axial; C14 on C15 equatorial; Br20 on C19 axial | 1.7 |
| 3 | C1-C2-C3-N4 3°; N6-C7-O8-C9 15°; C7-O8-C9-C10 -67°; O8 on C9 equatorial; C10 on C9 axial; C14 on C15 equatorial; Br20 on C19 axial | 2.2 |
| 4 | C1-C2-C3-N4 -175°; N6-C7-O8-C9 4°; C7-O8-C9-C10 -66°; O8 on C9 equatorial; C10 on C9 axial; C14 on C15 equatorial; Br20 on C19 axial | 13.0 |
| 5 | C1-C2-C3-N4 3°; N6-C7-O8-C9 7°; C7-O8-C9-C10 -67°; O8 on C9 equatorial; C10 on C9 axial; C14 on C15 equatorial; Br20 on C19 axial | 14.4 |

## C=Cc1nsnc1O[C@]12CCCCC[C@@H]1CNC[C@H]2Br

| conformer | shape | energy above the lowest (kJ/mol) |
| --- | --- | --- |
| 1 | C1-C2-C3-N4 179°; N6-C7-O8-C9 -6°; C7-O8-C9-C10 -55°; O8 on C9 axial; C10 on C9 equatorial; C14 on C15 equatorial; Br20 on C19 axial | 0.0 |
| 2 | C1-C2-C3-N4 -176°; N6-C7-O8-C9 -16°; C7-O8-C9-C10 -52°; O8 on C9 axial; C10 on C9 equatorial; C14 on C15 equatorial; Br20 on C19 axial | 0.6 |
| 3 | C1-C2-C3-N4 -2°; N6-C7-O8-C9 -2°; C7-O8-C9-C10 -57°; O8 on C9 axial; C10 on C9 equatorial; C14 on C15 equatorial; Br20 on C19 axial | 1.7 |
| 4 | C1-C2-C3-N4 -176°; N6-C7-O8-C9 -7°; C7-O8-C9-C10 -55°; O8 on C9 axial; C10 on C9 equatorial; C14 on C15 equatorial; Br20 on C19 axial | 6.7 |
| 5 | C1-C2-C3-N4 -1°; N6-C7-O8-C9 -2°; C7-O8-C9-C10 -58°; O8 on C9 axial; C10 on C9 equatorial; C14 on C15 equatorial; Br20 on C19 axial | 8.4 |

## C=Cc1nsnc1O[C@]12CCCCC[C@@H]1CNC[C@@H]2Br

| conformer | shape | energy above the lowest (kJ/mol) |
| --- | --- | --- |
| 1 | C1-C2-C3-N4 2°; N6-C7-O8-C9 2°; C7-O8-C9-C10 -60° | 0.0 |
| 2 | C1-C2-C3-N4 -3°; N6-C7-O8-C9 43°; C7-O8-C9-C10 -49°; O8 on C9 axial; C10 on C9 equatorial; C14 on C15 equatorial; Br20 on C19 equatorial | 2.7 |
| 3 | C1-C2-C3-N4 166°; N6-C7-O8-C9 39°; C7-O8-C9-C10 -45°; O8 on C9 axial; C10 on C9 equatorial; C14 on C15 equatorial; Br20 on C19 equatorial | 2.9 |
| 4 | C1-C2-C3-N4 -172°; N6-C7-O8-C9 2°; C7-O8-C9-C10 -60° | 8.9 |

## CO[C@]1(C)C[C@H]2COCS[C@H]2N[C@@H]1/N=C\c1ccnnc1

| conformer | shape | energy above the lowest (kJ/mol) |
| --- | --- | --- |
| 1 | C1-O2-C3-C4 52°; N12-C13-N14-C15 -17°; N14-C15-C16-C17 -48°; O2 on C3 axial; C4 on C3 equatorial; C7 on C6 equatorial; S10 on C11 axial; N14 on C13 equatorial; C5 on C6 axial; N12 on C11 equatorial | 0.0 |
| 2 | C1-O2-C3-C4 -37°; N12-C13-N14-C15 93°; N14-C15-C16-C17 -39° | 6.7 |
| 3 | C1-O2-C3-C4 47°; N12-C13-N14-C15 92°; N14-C15-C16-C17 -38° | 8.4 |
| 4 | C1-O2-C3-C4 48°; N12-C13-N14-C15 93°; N14-C15-C16-C17 143° | 10.2 |
| 5 | C1-O2-C3-C4 70°; N12-C13-N14-C15 124°; N14-C15-C16-C17 49° | 23.1 |

## CO[C@]1(C)C[C@H]2COCS[C@@H]2N[C@H]1/N=C/c1ccnnc1

| conformer | shape | energy above the lowest (kJ/mol) |
| --- | --- | --- |
| 1 | C1-O2-C3-C4 -74°; N12-C13-N14-C15 -119°; N14-C15-C16-C17 -2°; O2 on C3 axial; C4 on C3 equatorial; C7 on C6 equatorial; S10 on C11 equatorial; N14 on C13 axial; C5 on C6 equatorial; N12 on C11 equatorial | 0.0 |
| 2 | C1-O2-C3-C4 -73°; N12-C13-N14-C15 -119°; N14-C15-C16-C17 178°; O2 on C3 axial; C4 on C3 equatorial; C7 on C6 equatorial; S10 on C11 equatorial; N14 on C13 axial; C5 on C6 equatorial; N12 on C11 equatorial | 0.9 |